## Calculated bond dissociation enthalpy by substituent (isolated molecules, 298.15 K, from a machine-learned potential, ±3 kJ/mol)

substituent: molecule | product | bond dissociation enthalpy (kJ/mol)
benzyl: CC(C)(C)CNC(=O)OCCc1ccccc1 | CC(C)(C)CNC(=O)O[CH]Cc1ccccc1 + [H] | 414.3
chloro: CC(C)(C)CNC(=O)OCCl | CC(C)(C)CNC(=O)O[CH]Cl + [H] | 413.5
carbamoyl: CC(C)(C)CNC(=O)OCC(N)=O | CC(C)(C)CNC(=O)O[CH]C(N)=O + [H] | 388.9
carboxy: CC(C)(C)CNC(=O)OCC(=O)O | CC(C)(C)CNC(=O)O[CH]C(=O)O + [H] | 385.3
hydroxymethyl: CC(C)(C)CNC(=O)OCCO | CC(C)(C)CNC(=O)O[CH]CO + [H] | 417.2
methylsulfonyl: CC(C)(C)CNC(=O)OCS(C)(=O)=O | CC(C)(C)CNC(=O)O[CH]S(C)(=O)=O + [H] | 414.1
formyl: CC(C)(C)CNC(=O)OCC=O | CC(C)(C)CNC(=O)O[CH]C=O + [H] | 366.9
acetamido: CC(=O)NCOC(=O)NCC(C)(C)C | CC(=O)N[CH]OC(=O)NCC(C)(C)C + [H] | 410.9
nitro: CC(C)(C)CNC(=O)OC[N+](=O)[O-] | CC(C)(C)CNC(=O)O[CH][N+](=O)[O-] + [H] | 404.9
amino: CC(C)(C)CNC(=O)OCN | CC(C)(C)CNC(=O)O[CH]N + [H] | 414.4
methylthio: CSCOC(=O)NCC(C)(C)C | CS[CH]OC(=O)NCC(C)(C)C + [H] | 398.1
tert-butyl: CC(C)(C)CNC(=O)OCC(C)(C)C | CC(C)(C)[CH]OC(=O)NCC(C)(C)C + [H] | 411.8
aminomethyl: CC(C)(C)CNC(=O)OCCN | CC(C)(C)CNC(=O)O[CH]CN + [H] | 410.4
hydroxy: CC(C)(C)CNC(=O)OCO | CC(C)(C)CNC(=O)O[CH]O + [H] | 409.8
vinyl: C=CCOC(=O)NCC(C)(C)C | C=C[CH]OC(=O)NCC(C)(C)C + [H] | 345.9
acetoxy: CC(=O)OCOC(=O)NCC(C)(C)C | CC(=O)O[CH]OC(=O)NCC(C)(C)C + [H] | 423.6
cyano: CC(C)(C)CNC(=O)OCC#N | CC(C)(C)CNC(=O)O[CH]C#N + [H] | 375.3
methoxycarbonyl: COC(=O)COC(=O)NCC(C)(C)C | COC(=O)[CH]OC(=O)NCC(C)(C)C + [H] | 384.2
H: COC(=O)NCC(C)(C)C | [CH2]OC(=O)NCC(C)(C)C + [H] | 414.0
methyl: CCOC(=O)NCC(C)(C)C | C[CH]OC(=O)NCC(C)(C)C + [H] | 408.5
cyclopropyl: CC(C)(C)CNC(=O)OCC1CC1 | CC(C)(C)CNC(=O)O[CH]C1CC1 + [H] | 404.1
isopropyl: CC(C)COC(=O)NCC(C)(C)C | CC(C)[CH]OC(=O)NCC(C)(C)C + [H] | 411.9
dimethylamino: CN(C)COC(=O)NCC(C)(C)C | CN(C)[CH]OC(=O)NCC(C)(C)C + [H] | 405.1
ethynyl: C#CCOC(=O)NCC(C)(C)C | C#C[CH]OC(=O)NCC(C)(C)C + [H] | 363.3
phenyl: CC(C)(C)CNC(=O)OCc1ccccc1 | CC(C)(C)CNC(=O)O[CH]c1ccccc1 + [H] | 360.9
mercapto: CC(C)(C)CNC(=O)OCS | CC(C)(C)CNC(=O)O[CH]S + [H] | 405.6
methoxy: COCOC(=O)NCC(C)(C)C | CO[CH]OC(=O)NCC(C)(C)C + [H] | 413.8
ethyl: CCCOC(=O)NCC(C)(C)C | CC[CH]OC(=O)NCC(C)(C)C + [H] | 410.0
trifluoromethyl: CC(C)(C)CNC(=O)OCC(F)(F)F | CC(C)(C)CNC(=O)O[CH]C(F)(F)F + [H] | 415.3
fluoro: CC(C)(C)CNC(=O)OCF | CC(C)(C)CNC(=O)O[CH]F + [H] | 426.2
acetyl: CC(=O)COC(=O)NCC(C)(C)C | CC(=O)[CH]OC(=O)NCC(C)(C)C + [H] | 373.8
bromo: CC(C)(C)CNC(=O)OCBr | CC(C)(C)CNC(=O)O[CH]Br + [H] | 416.0

amino: NCC(O)CCc1ccccc1 | NCC([O])CCc1ccccc1 + [H] | 449.8
methylsulfonyl: CS(=O)(=O)CC(O)CCc1ccccc1 | CS(=O)(=O)CC([O])CCc1ccccc1 + [H] | 451.8
mercapto: OC(CS)CCc1ccccc1 | [O]C(CS)CCc1ccccc1 + [H] | 449.6
acetoxy: CC(=O)OCC(O)CCc1ccccc1 | CC(=O)OCC([O])CCc1ccccc1 + [H] | 451.4
cyano: N#CCC(O)CCc1ccccc1 | N#CCC([O])CCc1ccccc1 + [H] | 445.5
methoxy: COCC(O)CCc1ccccc1 | COCC([O])CCc1ccccc1 + [H] | 451.4
benzyl: OC(CCc1ccccc1)CCc1ccccc1 | [O]C(CCc1ccccc1)CCc1ccccc1 + [H] | 441.5
isopropyl: CC(C)CC(O)CCc1ccccc1 | CC(C)CC([O])CCc1ccccc1 + [H] | 439.9
fluoro: OC(CF)CCc1ccccc1 | [O]C(CF)CCc1ccccc1 + [H] | 452.7
cyclopropyl: OC(CCc1ccccc1)CC1CC1 | [O]C(CCc1ccccc1)CC1CC1 + [H] | 441.1
vinyl: C=CCC(O)CCc1ccccc1 | C=CCC([O])CCc1ccccc1 + [H] | 448.6
hydroxymethyl: OCCC(O)CCc1ccccc1 | [O]C(CCO)CCc1ccccc1 + [H] | 451.5
nitro: O=[N+]([O-])CC(O)CCc1ccccc1 | [O]C(CCc1ccccc1)C[N+](=O)[O-] + [H] | 455.3
trifluoromethyl: OC(CCc1ccccc1)CC(F)(F)F | [O]C(CCc1ccccc1)CC(F)(F)F + [H] | 451.2
dimethylamino: CN(C)CC(O)CCc1ccccc1 | CN(C)CC([O])CCc1ccccc1 + [H] | 441.1
acetyl: CC(=O)CC(O)CCc1ccccc1 | CC(=O)CC([O])CCc1ccccc1 + [H] | 454.9
ethyl: CCCC(O)CCc1ccccc1 | CCCC([O])CCc1ccccc1 + [H] | 440.9
chloro: OC(CCl)CCc1ccccc1 | [O]C(CCl)CCc1ccccc1 + [H] | 454.2
methyl: CCC(O)CCc1ccccc1 | CCC([O])CCc1ccccc1 + [H] | 439.0
carboxy: O=C(O)CC(O)CCc1ccccc1 | [O]C(CCc1ccccc1)CC(=O)O + [H] | 456.1
hydroxy: OCC(O)CCc1ccccc1 | [O]C(CO)CCc1ccccc1 + [H] | 443.1
ethynyl: C#CCC(O)CCc1ccccc1 | C#CCC([O])CCc1ccccc1 + [H] | 451.8
phenyl: OC(CCc1ccccc1)Cc1ccccc1 | [O]C(CCc1ccccc1)Cc1ccccc1 + [H] | 448.1
acetamido: CC(=O)NCC(O)CCc1ccccc1 | CC(=O)NCC([O])CCc1ccccc1 + [H] | 449.3
bromo: OC(CBr)CCc1ccccc1 | [O]C(CBr)CCc1ccccc1 + [H] | 450.5
methoxycarbonyl: COC(=O)CC(O)CCc1ccccc1 | COC(=O)CC([O])CCc1ccccc1 + [H] | 450.3
H: CC(O)CCc1ccccc1 | CC([O])CCc1ccccc1 + [H] | 443.7
aminomethyl: NCCC(O)CCc1ccccc1 | NCCC([O])CCc1ccccc1 + [H] | 450.3
formyl: O=CCC(O)CCc1ccccc1 | [O]C(CC=O)CCc1ccccc1 + [H] | 453.0
tert-butyl: CC(C)(C)CC(O)CCc1ccccc1 | CC(C)(C)CC([O])CCc1ccccc1 + [H] | 438.9
methylthio: CSCC(O)CCc1ccccc1 | CSCC([O])CCc1ccccc1 + [H] | 454.1
carbamoyl: NC(=O)CC(O)CCc1ccccc1 | NC(=O)CC([O])CCc1ccccc1 + [H] | 450.3

4-chlorophenyl: C=CCCC(C(=O)O)c1ccc(Cl)cc1 | C=CCC[CH]c1ccc(Cl)cc1 + O=[C]O | 336.0
4-nitrophenyl: C=CCCC(C(=O)O)c1ccc([N+](=O)[O-])cc1 | C=CCC[CH]c1ccc([N+](=O)[O-])cc1 + O=[C]O | 331.1
H: C=CCCCC(=O)O | [CH2]CCC=C + O=[C]O | 391.7
4-(trifluoromethyl)phenyl: C=CCCC(C(=O)O)c1ccc(C(F)(F)F)cc1 | C=CCC[CH]c1ccc(C(F)(F)F)cc1 + O=[C]O | 335.9
carboxymethyl: C=CCCC(CC(=O)O)C(=O)O | C=CCC[CH]CC(=O)O + O=[C]O | 384.3
silyl: C=CCCC([SiH3])C(=O)O | C=CCC[CH][SiH3] + O=[C]O | 377.6